Geometry (computed, gas phase, Å, at the energy minimum):

**CC(=O)Nc1ccc(CC#N)cc1, C10H10N2O**

23
C10H10N2O
C 2.228 -0.644 -3.741
C 1.638 -1.012 -2.400
O 1.820 -2.099 -1.890
N 0.915 -0.004 -1.815
C 0.272 0.004 -0.566
C 0.315 -1.068 0.328
C -0.353 -0.964 1.541
C -1.067 0.179 1.890
C -1.792 0.208 3.219
C -2.356 1.516 3.546
N -2.800 2.556 3.786
C -1.100 1.242 0.995
C -0.437 1.154 -0.221
H 3.240 -0.272 -3.587
H 2.283 -1.540 -4.350
H 1.653 0.120 -4.262
H 0.825 0.842 -2.349
H 0.862 -1.958 0.070
H -0.312 -1.800 2.228
H -2.609 -0.516 3.218
H -1.115 -0.079 4.024
H -1.640 2.146 1.242
H -0.471 1.991 -0.908

Rotational constants (GHz): 3.005, 0.329, 0.298

**COC(=O)c1cc(C(C)(C)C)cc(F)n1, C11H14FNO2**

29
C11H14FNO2
C 4.435 2.582 0.940
O 3.556 1.463 1.094
C 2.415 1.573 0.420
O 2.119 2.522 -0.266
C 1.516 0.387 0.593
C 0.299 0.398 -0.060
C -0.571 -0.694 0.075
C -1.913 -0.692 -0.638
C -2.705 -1.968 -0.367
C -2.732 0.508 -0.151
C -1.676 -0.571 -2.147
C -0.140 -1.738 0.879
C 1.111 -1.623 1.482
F 1.514 -2.635 2.253
N 1.936 -0.624 1.372
H 5.308 2.348 1.537
H 3.955 3.490 1.296
H 4.703 2.709 -0.106
H 0.051 1.258 -0.664
H -3.654 -1.922 -0.899
H -2.924 -2.088 0.695
H -2.171 -2.854 -0.714
H -2.903 0.451 0.924
H -2.228 1.450 -0.365
H -3.700 0.522 -0.653
H -1.085 -1.409 -2.516
H -2.633 -0.570 -2.670
H -1.153 0.351 -2.397
H -0.727 -2.625 1.054

Rotational constants (GHz): 0.920, 0.373, 0.282

**CO[C@@H]1CSCCC[C@H]2[C@@H]3CO[C@](C)([Si](C)(C)C)[C@H]3S[C@H]21, C16H30O2S2Si**

51
C16H30O2S2Si
C 2.858 3.264 0.919
O 1.497 3.074 1.235
C 0.708 2.705 0.111
C 0.175 3.982 -0.538
S -1.213 4.774 0.313
C -2.570 4.323 -0.791
C -3.031 2.873 -0.769
C -2.043 1.837 -1.330
C -1.306 1.013 -0.277
C -0.504 -0.149 -0.832
C -1.052 -1.306 -1.634
O -0.099 -2.360 -1.406
C 0.717 -2.085 -0.207
C 2.137 -1.758 -0.642
Si 0.620 -3.660 0.852
C -1.179 -4.044 1.179
C 1.520 -3.349 2.461
C 1.407 -5.066 -0.090
C -0.037 -0.902 0.397
S 0.698 0.359 1.459
C -0.310 1.718 0.680
H 3.356 3.583 1.830
H 3.305 2.330 0.567
H 2.995 4.035 0.154
H 1.343 2.188 -0.620
H -0.113 3.823 -1.575
H 0.991 4.704 -0.543
H -3.390 4.969 -0.475
H -2.298 4.623 -1.805
H -3.306 2.600 0.252
H -3.951 2.831 -1.358
H -1.346 2.298 -2.031
H -2.611 1.114 -1.920
H -2.081 0.586 0.371
H 0.370 0.245 -1.358
H -2.042 -1.609 -1.273
H -1.103 -1.132 -2.707
H 2.185 -0.827 -1.209
H 2.791 -1.655 0.226
H 2.517 -2.560 -1.273
H -1.737 -4.081 0.243
H -1.276 -5.015 1.668
H -1.646 -3.303 1.829
H 1.111 -2.478 2.978
H 1.430 -4.207 3.131
H 2.583 -3.170 2.295
H 1.289 -6.008 0.448
H 0.938 -5.173 -1.069
H 2.474 -4.901 -0.241
H -0.932 -1.288 0.896
H -0.839 2.235 1.478

Rotational constants (GHz): 0.482, 0.140, 0.122

**CO[C@@H]1CSCCC[C@H]2[C@H]3CO[C@@](C)([Si](C)(C)C)[C@@H]3S[C@@H]21, C16H30O2S2Si**

51
C16H30O2S2Si
C -3.882 1.366 0.296
O -2.646 1.881 0.755
C -2.175 1.278 1.951
C -1.946 2.430 2.934
S -1.021 2.064 4.442
C 0.714 2.352 3.976
C 1.495 1.174 3.382
C 1.570 1.116 1.853
C 0.246 1.318 1.117
C 0.287 0.954 -0.361
C 1.439 1.192 -1.312
O 1.212 0.241 -2.370
C 0.267 -0.806 -1.950
C -1.056 -0.601 -2.673
Si 1.104 -2.450 -2.405
C 0.002 -3.856 -1.852
C 1.365 -2.497 -4.251
C 2.750 -2.538 -1.523
C 0.190 -0.557 -0.443
S -1.246 -0.959 0.567
C -0.912 0.463 1.702
H -4.140 1.922 -0.601
H -3.803 0.306 0.055
H -4.667 1.513 1.043
H -2.942 0.611 2.359
H -1.456 3.253 2.414
H -2.915 2.801 3.265
H 1.166 2.637 4.926
H 0.754 3.235 3.334
H 2.520 1.229 3.754
H 1.083 0.247 3.782
H 2.014 0.156 1.576
H 2.265 1.885 1.506
H -0.035 2.368 1.209
H -0.620 1.364 -0.809
H 2.408 0.995 -0.844
H 1.452 2.187 -1.755
H -1.738 -1.428 -2.470
H -1.548 0.323 -2.368
H -0.878 -0.554 -3.746
H 0.488 -4.820 -2.013
H -0.940 -3.865 -2.403
H -0.233 -3.775 -0.789
H 1.911 -3.395 -4.544
H 0.415 -2.496 -4.788
H 1.938 -1.628 -4.575
H 2.632 -2.667 -0.447
H 3.334 -3.382 -1.893
H 3.324 -1.628 -1.700
H 1.073 -0.995 0.031
H -0.621 0.037 2.659

Rotational constants (GHz): 0.465, 0.148, 0.133

**Nc1ccc([C@@H](CO)CC2CC2)cc1, C12H17NO**

31
C12H17NO
N -0.447 1.246 -4.132
C -0.296 0.584 -2.911
C -1.381 -0.042 -2.299
C -1.237 -0.646 -1.056
C -0.019 -0.641 -0.379
C 0.126 -1.285 0.980
C 1.170 -2.395 0.945
O 0.870 -3.398 -0.007
C 0.469 -0.268 2.073
C -0.632 0.727 2.326
C -0.720 1.978 1.499
C -0.305 2.057 2.943
C 1.063 -0.018 -1.005
C 0.932 0.588 -2.246
H 0.403 1.328 -4.665
H -1.199 0.895 -4.701
H -2.342 -0.054 -2.798
H -2.092 -1.126 -0.599
H -0.832 -1.750 1.231
H 2.161 -1.965 0.757
H 1.207 -2.898 1.911
H 0.724 -2.957 -0.848
H 1.381 0.271 1.797
H 0.692 -0.807 2.999
H -1.578 0.290 2.621
H 0.038 2.126 0.745
H -1.700 2.344 1.232
H 0.735 2.260 3.155
H -1.003 2.479 3.650
H 2.028 0.006 -0.514
H 1.786 1.072 -2.704

Rotational constants (GHz): 0.829, 0.518, 0.369

**Nc1ccc([C@@H](O)C(=O)CO)cc1, C9H11NO3**

24
C9H11NO3
N 1.348 -3.499 1.355
C 0.631 -2.376 0.948
C 0.504 -1.270 1.796
C -0.164 -0.133 1.374
C -0.721 -0.066 0.097
C -1.398 1.198 -0.368
O -2.304 1.682 0.586
C -0.373 2.276 -0.689
O -0.495 3.393 -0.228
C 0.786 1.950 -1.595
O 1.506 3.099 -1.937
C -0.598 -1.166 -0.743
C 0.074 -2.310 -0.329
H 1.099 -4.350 0.880
H 1.388 -3.631 2.352
H 0.931 -1.309 2.789
H -0.270 0.709 2.044
H -1.913 0.983 -1.314
H -2.133 2.630 0.662
H 0.406 1.458 -2.495
H 1.417 1.221 -1.076
H 1.159 3.810 -1.384
H -1.038 -1.139 -1.731
H 0.158 -3.159 -0.994

Rotational constants (GHz): 1.455, 0.450, 0.402